Computed deprotonation enthalpies of OOCC=CC1CO1 (isolated molecules, 298.15 K, ±0.5 kcal/mol)

ion formed: atom, deprotonation enthalpy (kcal/mol)
[O-]OCC=CC1CO1: O, 366.1